## Conformers of CCOC[C@H]1CCC[C@@H]1C(=O)O, computed (gas phase, atoms numbered as in the SMILES, hydrogens last, from a machine-learned potential, ±0.004 eV)

| conformer | shape | ΔE (eV) |
| --- | --- | --- |
| 1 | C1-C2-O3-C4 -179°; C2-O3-C4-C5 179°; O3-C4-C5-C6 -179°; C8-C9-C10-O11 1°; C9-C10-O12-H28 3°; hydrogen bond O12-H···O3 1.80 Å | 0.000 |
| 2 | C1-C2-O3-C4 -77°; C2-O3-C4-C5 -180°; O3-C4-C5-C6 -176°; C8-C9-C10-O11 0°; C9-C10-O12-H28 3°; hydrogen bond O12-H···O3 1.79 Å | 0.069 |
| 3 | C1-C2-O3-C4 180°; C2-O3-C4-C5 179°; O3-C4-C5-C6 -64°; C8-C9-C10-O11 -100°; C9-C10-O12-H28 -177° | 0.076 |
| 4 | C1-C2-O3-C4 180°; C2-O3-C4-C5 -180°; O3-C4-C5-C6 61°; C8-C9-C10-O11 -12°; C9-C10-O12-H28 177° | 0.088 |
| 5 | C1-C2-O3-C4 -178°; C2-O3-C4-C5 179°; O3-C4-C5-C6 -176°; C8-C9-C10-O11 -74°; C9-C10-O12-H28 -178° | 0.088 |